Bonds broken and formed, calculated (isolated molecules, 298.15 K, bond dissociation enthalpies in kJ/mol, ±2 kJ/mol)

CC(=O)OC1CCCC([N+](=O)[O-])C1 + F (hydrogen fluoride) → CF (fluoromethane) + O=COC1CCCC([N+](=O)[O-])C1
Broken: C-C in CC(=O)OC1CCCC([N+](=O)[O-])C1 394.9, F-H in F (hydrogen fluoride) 570.3
Formed: C-F in CF (fluoromethane) 461.5, C-H in O=COC1CCCC([N+](=O)[O-])C1 413.7
ΔH = 965.2 - 875.2 = 90.0 kJ/mol

CC(C)(C)C1CCCC(C2CC2)C1 + CCl (chloromethane) → C (methane) + CC(C)(CCl)C1CCCC(C2CC2)C1
Broken: H-C in CC(C)(C)C1CCCC(C2CC2)C1 424.9, C-Cl in CCl (chloromethane) 349.7
Formed: H-C in C (methane) 438.0, C-Cl in CC(C)(CCl)C1CCCC(C2CC2)C1 351.2
ΔH = 774.6 - 789.2 = -14.6 kJ/mol